Calculated reaction energies (gas phase, 298.15 K, from a machine-learned potential, ±0.7 kcal/mol):

reaction	heat of reaction (kcal/mol)	ΔG (kcal/mol)
BrC1CCCCN1 + chlorine, ClCl → ClC1CCCNC1Br + hydrogen chloride, Cl	-25.4	-24.8
BrC1CCCCN1 → C1=CNCCC1 + hydrogen bromide, Br	19.3	8.3
BrC1CCCCN1 + hydrogen chloride, Cl → ClC1CCCCN1 + hydrogen bromide, Br	2.7	2.7
BrC1CCCCN1 + chlorine, ClCl → ClC1CCCC(Br)N1 + hydrogen chloride, Cl	-31.2	-30.6
BrC1CCCCN1 + ammonia, N → NC1CCCCN1 + hydrogen bromide, Br	7.5	8.3
O=C(O)C1CCN([N+](=O)[O-])C1 + methanol, CO → COC(=O)C1CCN([N+](=O)[O-])C1 + water, O	-5.5	-4.3
O=C(O)C1CCN([N+](=O)[O-])C1 + methane, C → CC1CCN([N+](=O)[O-])C1 + formic acid, O=CO	7.1	4.9
O=C(O)C1CCN([N+](=O)[O-])C1 → O=[N+]([O-])N1CCCC1 + carbon dioxide, O=C=O	-7.2	-18.1
O=C(O)C1CCN([N+](=O)[O-])C1 + chlorine, ClCl → O=C(O)C1(Cl)CCN([N+](=O)[O-])C1 + hydrogen chloride, Cl	-26.7	-26.0
O=C(O)C1CCN([N+](=O)[O-])C1 + methylamine, CN → CNC(=O)C1CCN([N+](=O)[O-])C1 + water, O	-7.4	-7.0
O=C(O)C1CCN([N+](=O)[O-])C1 + chlorine, ClCl → O=C(O)C1CN([N+](=O)[O-])CC1Cl + hydrogen chloride, Cl	-28.3	-27.6
CC(=O)NCOC(=O)OCC=O + methane, C → acetaldehyde, CC=O + COC(=O)OCNC(C)=O	1.4	-1.4
CC(=O)NCOC(=O)OCC=O + water, O → CC(=O)NCOC(=O)O + O=CCO	2.7	0.6
CC(=O)NCOC(=O)OCC=O + water, O → acetic acid, CC(=O)O + NCOC(=O)OCC=O	5.5	3.2
CC(=O)NCOC(=O)OCC=O + chlorine, ClCl → CC(=O)NCOC(=O)OC(Cl)C=O + hydrogen chloride, Cl	-26.7	-26.3
CC(=O)NCOC(=O)OCC=O + hydrogen, [H][H] → CC(=O)NCOC(=O)OCCO	-20.6	-12.1
CC(=O)NCOC(=O)OCC=O + hydroxylamine, NO → CC(=O)NCOC(=O)OCC=NO + water, O	-11.6	-10.0
CC(=O)NCOC(=O)OCC=O + methylamine, CN → CN=CCOC(=O)OCNC(C)=O + water, O	-5.2	-4.3
CC(=O)NCOC(=O)OCC=O + methanol, CO → COC(O)COC(=O)OCNC(C)=O	-12.7	-0.2
C=CC1CCCC(CN)N1 + chlorine, ClCl → C=CC1CC(Cl)CC(CN)N1 + hydrogen chloride, Cl	-31.2	-30.7
C=CC1CCCC(CN)N1 + hydrogen bromide, Br → CC(Br)C1CCCC(CN)N1	-19.5	-8.6
C=CC1CCCC(CN)N1 + water, O → CC(O)C1CCCC(CN)N1	-14.1	-2.7
C=CC1CCCC(CN)N1 + 1,3-butadiene, C=CC=C → NCC1CCCC(C2CC=CCC2)N1	-37.7	-23.0
C=CC1CCCC(CN)N1 + methane, C → ethylene, C=C + CC1CCCC(CN)N1	4.1	3.2
C=CC1CCCC(CN)N1 + water, O → NCC1CCCC(CCO)N1	-9.3	2.2
C=CC1CCCC(CN)N1 + hydrogen chloride, Cl → CC(Cl)C1CCCC(CN)N1	-18.2	-7.5
C=CC1CCCC(CN)N1 + chlorine, ClCl → C=CC1CCC(Cl)C(CN)N1 + hydrogen chloride, Cl	-31.3	-30.8